Relaxed molecules, calculated positions (Å). Atoms in no particular order

atom x y z
C1 -0.852 -0.344 -0.560
O2 -1.754 -3.104 -0.058
H3 0.725 3.360 -0.876
H4 1.480 2.401 0.387
O5 -1.747 -0.045 -1.304
N6 -2.055 -2.142 0.634
C7 -1.032 -1.073 0.782
C8 0.633 -0.106 -0.777
C9 0.362 -1.573 1.126
C10 1.268 -0.466 0.568
H11 2.300 -0.796 0.467
O12 -3.129 -1.975 1.187
C13 0.694 2.395 -0.366
H14 -1.252 2.315 -0.259
C15 0.914 1.271 -1.367
H16 0.535 -2.510 0.596
H17 0.495 -1.740 2.190
H18 1.938 1.324 -1.740
H19 1.249 0.393 1.238
H20 -1.424 -0.366 1.509
H21 0.920 -0.867 -1.511
H22 0.252 1.404 -2.225
O23 -0.519 2.242 0.358

Bonds of each atom but hydrogen, with their lengths:
C1: O5 1.202, C7 1.538, C8 1.520
O2: N6 1.223
O5: C1 1.202
N6: O2 1.223, C7 1.487, O12 1.219
C7: C1 1.538, N6 1.487, C9 1.520, H20 1.087
C8: C1 1.520, C10 1.530, C15 1.524, H21 1.096
C9: C7 1.520, C10 1.535, H16 1.090, H17 1.085
C10: C8 1.530, C9 1.535, H11 1.088, H19 1.090
O12: N6 1.219
C13: H3 1.092, H4 1.089, C15 1.521, O23 1.421
C15: C8 1.524, C13 1.521, H18 1.091, H22 1.092
O23: C13 1.421, H14 0.961

Double bonds: C1=O5, N6=O12

SMILES: O=C1[C@@H](CCO)CC[C@@H]1[N+](=O)[O-]

Atoms in the order of the SMILES: O5, C1, C8, C15, C13, O23, C10, C9, C7, N6, O12, O2

atom x y z
H1 2.632 2.208 2.816
H2 -1.745 -0.136 -1.266
H3 -3.190 -0.295 0.474
H4 0.674 -3.415 0.437
H5 3.305 2.371 1.192
C6 -0.900 0.423 -0.866
C7 0.793 0.373 0.940
H8 -0.146 -2.558 1.765
H9 1.477 -2.050 1.251
C10 -0.831 1.885 -4.059
C11 0.522 -2.450 0.910
H12 3.704 0.961 2.175
C13 0.158 0.577 -1.957
C14 1.756 0.954 1.373
O15 -1.326 -0.357 1.405
C16 -0.376 -0.317 0.362
H17 -1.256 1.401 -0.543
O18 -0.050 -1.611 -0.083
H19 1.019 1.116 -1.562
H20 -2.414 -1.896 0.523
C21 2.911 1.661 1.917
H22 0.507 -0.409 -2.263
C23 -0.371 1.291 -3.116
H24 -3.063 -1.171 2.009
C25 -2.564 -0.963 1.067
H26 -1.225 2.407 -4.895

Bonds of each atom but hydrogen, with their lengths:
C6: H2 1.089, C13 1.528, C16 1.526, H17 1.090
C7: C14 1.205, C16 1.475
C10: C23 1.206, H26 1.061
C11: H4 1.085, H8 1.090, H9 1.090, O18 1.420
C13: C6 1.528, H19 1.090, H22 1.090, C23 1.460
C14: C7 1.205, C21 1.459
O15: C16 1.411, C25 1.419
C16: C6 1.526, C7 1.475, O15 1.411, O18 1.407
O18: C11 1.420, C16 1.407
C21: H1 1.089, H5 1.089, H12 1.089, C14 1.459
C23: C10 1.206, C13 1.460
C25: H3 1.091, O15 1.419, H20 1.090, H24 1.086

Triple bonds: C7#C14, C10#C23

SMILES: C#CCCC(C#CC)(OC)OC

Atoms in the order of the SMILES: C10, C23, C13, C6, C16, C7, C14, C21, O18, C11, O15, C25

atom x y z
H1 -4.246 0.528 -2.606
S2 2.693 -0.635 0.474
H3 0.126 -1.694 0.689
H4 4.778 0.008 1.246
C5 -1.232 -0.291 -0.312
O6 2.564 -1.768 1.346
C7 -2.445 0.120 0.236
C8 -2.197 -0.113 -2.520
H9 3.473 0.718 2.238
H10 1.147 1.072 -0.187
C11 -3.406 0.298 -1.966
H12 -2.096 -0.200 -3.593
H13 -0.248 1.119 1.906
H14 0.723 -0.284 2.587
H15 -4.463 0.733 -0.150
C16 -0.073 -0.638 0.558
H17 -2.541 0.206 1.310
H18 3.861 1.406 0.625
C19 0.320 0.219 1.719
O20 3.102 -0.817 -0.888
C21 -1.116 -0.404 -1.698
C22 3.810 0.504 1.228
C23 -3.527 0.415 -0.587
C24 1.165 0.217 0.474
H25 -0.173 -0.718 -2.127

Bonds of each atom but hydrogen, with their lengths:
S2: O6 1.436, O20 1.434, C22 1.765, C24 1.749
C5: C7 1.393, C16 1.490, C21 1.395
O6: S2 1.436
C7: C5 1.393, H17 1.082, C23 1.391
C8: C11 1.392, H12 1.081, C21 1.389
C11: H1 1.081, C8 1.392, C23 1.389
C16: H3 1.083, C5 1.490, C19 1.496, C24 1.507
C19: H13 1.081, H14 1.081, C16 1.496, C24 1.505
O20: S2 1.434
C21: C5 1.395, C8 1.389, H25 1.083
C22: S2 1.765, H4 1.088, H9 1.086, H18 1.086
C23: C7 1.391, C11 1.389, H15 1.081
C24: S2 1.749, H10 1.081, C16 1.507, C19 1.505

Double bonds: S2=O6, S2=O20
Aromatic bonds: C5:C7, C5:C21, C7:C23, C8:C11, C8:C21, C11:C23

SMILES: CS(=O)(=O)[C@@H]1C[C@H]1c1ccccc1

Atoms in the order of the SMILES: C22, S2, O20, O6, C24, C19, C16, C5, C21, C8, C11, C23, C7

atom x y z
N1 -2.075 0.797 -0.365
H2 2.512 1.176 1.489
C3 -1.515 -0.661 -2.252
C4 1.313 -0.463 1.647
H5 -0.608 1.154 -1.789
H6 -2.668 0.034 -0.064
H7 2.865 -0.025 0.434
N8 0.189 -0.021 0.827
H9 -0.530 0.587 1.182
O10 0.997 -0.969 -1.068
C11 -1.029 0.303 -1.250
C12 0.156 -0.313 -0.484
H13 -2.665 1.456 -0.852
H14 1.032 -0.297 2.684
N15 2.576 0.174 1.382
H16 1.437 -1.531 1.486
N17 -1.989 -1.398 -3.005

Bonds of each atom but hydrogen, with their lengths:
N1: H6 1.012, C11 1.456, H13 1.010
C3: C11 1.473, N17 1.155
C4: N8 1.460, H14 1.087, N15 1.439, H16 1.087
N8: C4 1.460, H9 1.006, C12 1.344
O10: C12 1.216
C11: N1 1.456, C3 1.473, H5 1.092, C12 1.540
C12: N8 1.344, O10 1.216, C11 1.540
N15: H2 1.010, C4 1.439, H7 1.011
N17: C3 1.155

Double bond: O10=C12
Triple bond: C3#N17

SMILES: N#C[C@@H](N)C(=O)NCN

Atoms in the order of the SMILES: N17, C3, C11, N1, C12, O10, N8, C4, N15